Calculated positions (Å), displacements from the relaxed shape (Å), forces (eV/Å, ±0.009) and work on the way back, half of force times distance (eV), distorted molecules. Atoms in the order of the SMILES, hydrogens last

## C/C(=C/c1ccccc1)c1ccco1

atom x y z dx dy dz Fx Fy Fz work
C1 -1.646 -1.910 2.030 0.000 0.000 0.000 0.048 -0.001 0.010 0.000
C2 -0.863 -1.042 1.086 0.000 0.000 0.000 0.040 0.063 -0.053 0.000
C3 0.240 -1.513 0.474 0.000 0.000 0.000 -0.367 0.142 -0.392 0.000
C4 1.070 -0.816 -0.527 0.000 0.000 0.000 3.960 -1.886 5.281 0.000
C5 0.837 -0.289 -1.660 0.318 0.036 0.053 -14.926 -2.022 -1.861 2.459
C6 1.315 0.316 -2.653 0.000 0.000 0.000 5.363 3.251 -4.238 0.000
C7 2.679 0.474 -2.424 0.000 0.000 0.000 1.226 0.704 -0.897 0.000
C8 3.242 -0.024 -1.256 0.000 0.000 0.000 0.146 0.011 0.042 0.000
C9 2.444 -0.671 -0.318 0.000 0.000 0.000 1.014 -0.430 1.227 0.000
C10 -1.345 0.327 0.935 0.000 0.000 0.000 -0.035 -0.025 -0.009 0.000
C11 -0.773 1.518 0.596 0.000 0.000 0.000 0.076 -0.008 -0.028 0.000
C12 -1.790 2.511 0.719 0.000 0.000 0.000 -0.002 0.030 -0.003 0.000
C13 -2.906 1.858 1.128 0.000 0.000 0.000 0.009 0.000 -0.014 0.000
O14 -2.657 0.533 1.271 0.000 0.000 0.000 -0.004 -0.018 0.014 0.000
H15 -1.719 -1.447 3.014 0.000 0.000 0.000 0.000 0.000 0.008 0.000
H16 -2.664 -2.051 1.669 0.000 0.000 0.000 -0.001 0.006 -0.018 0.000
H17 -1.173 -2.884 2.129 0.000 0.000 0.000 -0.005 -0.007 0.001 0.000
H18 0.566 -2.511 0.747 0.000 0.000 0.000 0.059 0.060 -0.070 0.000
H19 -0.541 -0.445 -1.890 0.000 0.000 0.000 3.396 0.371 0.579 0.000
H20 0.873 0.687 -3.567 0.000 0.000 0.000 -0.375 -0.248 0.344 0.000
H21 3.298 0.975 -3.155 0.000 0.000 0.000 0.211 0.028 0.030 0.000
H22 4.301 0.089 -1.072 0.000 0.000 0.000 -0.027 -0.006 -0.008 0.000
H23 2.884 -1.057 0.592 0.000 0.000 0.000 0.218 0.012 0.045 0.000
H24 0.250 1.666 0.299 0.000 0.000 0.000 -0.027 0.001 0.008 0.000
H25 -1.700 3.567 0.534 0.000 0.000 0.000 -0.005 -0.018 0.001 0.000
H26 -3.908 2.176 1.350 0.000 0.000 0.000 0.008 -0.010 -0.001 0.000

Sum of the work: 2.459 eV. Energy above the relaxed shape: 2.872 eV

## N#C[C@@H]1CC[C@@H]1[C@H]1CO1

atom x y z dx dy dz Fx Fy Fz work
N1 -2.975 -0.753 -0.622 0.000 0.000 0.000 0.076 0.008 -0.022 0.000
C2 -1.876 -0.593 -0.948 0.000 0.000 0.000 -0.081 -0.004 0.024 0.000
C3 -0.476 -0.411 -1.311 0.000 0.000 0.000 -0.009 0.010 -0.022 0.000
C4 0.342 -1.719 -1.122 0.000 0.000 0.000 0.002 -0.001 -0.012 0.000
C5 0.710 -1.239 0.296 0.000 0.000 0.000 0.006 0.004 0.013 0.000
C6 0.365 0.201 -0.145 0.000 0.000 0.000 0.040 -0.019 0.002 0.000
C7 -0.290 1.120 0.828 0.000 0.000 0.000 -0.028 -0.033 0.058 0.000
C8 0.493 2.113 1.561 0.000 0.000 0.000 -0.959 0.836 2.211 0.000
O9 -0.325 2.500 0.455 0.000 0.000 0.000 0.080 0.031 0.091 0.000
H10 -0.415 0.090 -2.274 0.000 0.000 0.000 -0.002 -0.004 0.014 0.000
H11 -0.196 -2.656 -1.227 0.000 0.000 0.000 -0.010 -0.009 0.002 0.000
H12 1.204 -1.714 -1.785 0.000 0.000 0.000 0.010 0.002 -0.005 0.000
H13 1.717 -1.427 0.658 0.000 0.000 0.000 -0.009 0.004 -0.002 0.000
H14 -0.011 -1.601 1.030 0.000 0.000 0.000 0.004 0.005 -0.002 0.000
H15 1.236 0.692 -0.580 0.000 0.000 0.000 -0.012 -0.003 0.006 0.000
H16 -1.212 0.761 1.274 0.000 0.000 0.000 -0.008 0.005 0.007 0.000
H17 1.560 2.179 1.383 0.000 0.000 0.000 -0.008 0.051 0.080 0.000
H18 0.114 2.492 2.624 -0.034 0.035 0.097 0.907 -0.879 -2.446 0.149

Sum of the work: 0.149 eV. Energy above the relaxed shape: 0.167 eV

## CC(=O)CC(=O)CC(=O)c1ccc(C)cc1

atom x y z dx dy dz Fx Fy Fz work
C1 1.330 -3.652 1.196 -0.001 0.036 0.004 -0.119 -1.950 0.870 0.033
C2 0.252 -3.311 0.216 -0.044 -0.008 0.038 5.169 -1.454 -1.934 0.145
O3 -0.767 -2.848 0.516 0.017 -0.005 0.033 -4.249 1.674 0.972 0.024
C4 0.670 -3.549 -1.266 0.020 -0.030 0.016 -1.481 1.012 0.041 0.030
C5 0.870 -2.239 -2.084 -0.010 0.007 0.002 0.924 -1.035 -0.295 0.009
O6 1.666 -2.251 -3.007 -0.004 -0.012 -0.008 -0.620 0.151 0.579 0.002
C7 0.088 -0.993 -1.748 0.020 0.023 -0.002 -0.157 -0.591 -0.129 0.008
C8 0.698 -0.308 -0.572 0.007 0.001 -0.015 0.770 0.811 1.661 0.009
O9 1.680 -0.777 0.009 0.001 -0.003 0.029 -0.937 0.353 -0.742 0.012
C10 0.065 0.984 -0.066 -0.009 0.028 0.016 0.909 -1.136 -0.567 0.025
C11 0.702 1.641 1.014 0.032 0.011 0.031 -2.189 -0.380 -2.278 0.072
C12 0.167 2.796 1.440 0.042 -0.019 -0.012 -1.758 3.016 0.883 0.071
C13 -1.023 3.376 0.883 0.002 0.021 0.010 1.154 -2.005 -0.373 0.022
C14 -1.636 4.619 1.388 -0.019 -0.021 0.012 0.672 0.788 -0.370 0.017
C15 -1.596 2.681 -0.185 0.020 0.006 0.007 -1.271 1.128 -0.074 0.010
C16 -1.066 1.512 -0.688 0.011 0.024 -0.021 0.546 -0.489 0.596 0.009
H17 0.917 -3.497 2.212 -0.039 0.016 0.017 0.573 -0.034 -0.500 0.016
H18 2.258 -3.120 1.015 0.030 -0.024 0.000 -0.144 0.350 -0.036 0.006
H19 1.606 -4.755 1.064 0.009 -0.016 -0.004 -0.469 1.312 0.245 0.013
H20 1.535 -4.177 -1.399 0.007 -0.032 0.012 0.259 -0.051 0.051 -0.002
H21 -0.213 -4.040 -1.709 -0.005 -0.026 0.036 0.299 0.069 -0.084 0.003
H22 -0.934 -1.256 -1.471 0.026 0.025 0.025 -0.117 0.048 -0.101 0.002
H23 0.096 -0.349 -2.620 0.022 0.003 -0.010 -0.068 0.131 -0.089 0.000
H24 1.533 1.257 1.455 -0.026 0.048 0.025 2.181 -1.188 0.975 0.045
H25 0.597 3.382 2.256 0.002 0.051 -0.023 0.154 -0.408 -0.113 0.009
H26 -2.653 4.474 1.681 -0.006 -0.018 -0.016 -0.655 -0.119 0.196 -0.001
H27 -1.078 5.025 2.226 -0.027 -0.004 0.005 0.000 0.048 0.076 0.000
H28 -1.618 5.355 0.575 0.004 -0.041 -0.018 -0.114 0.032 0.288 0.003
H29 -2.531 3.077 -0.624 -0.022 -0.002 0.028 0.630 -0.219 0.229 0.004
H30 -1.563 0.979 -1.490 -0.007 -0.003 0.002 0.109 0.136 0.023 0.001

Sum of the work: 0.595 eV. Energy above the relaxed shape: 0.588 eV

## CS(=O)(=O)OCCc1ccc(Cl)cc1

atom x y z dx dy dz Fx Fy Fz work
C1 -1.075 -1.938 0.246 0.045 0.021 0.018 -0.945 -0.571 -1.044 0.037
S2 -2.433 -1.208 -0.677 0.005 0.013 -0.003 -0.082 -0.745 -0.249 0.005
O3 -3.524 -0.937 0.221 -0.020 0.005 -0.008 0.725 -0.069 -0.488 0.005
O4 -2.639 -1.985 -1.868 0.014 -0.022 -0.004 0.195 0.677 0.972 0.008
O5 -1.790 0.153 -1.169 0.007 0.008 -0.021 -0.228 0.206 0.139 0.001
C6 -1.786 1.266 -0.237 -0.006 0.015 -0.018 0.421 -0.710 0.652 0.012
C7 -0.470 1.994 -0.405 0.003 0.000 0.018 -0.789 -0.175 -1.181 0.012
C8 0.696 1.127 -0.114 -0.014 -0.006 -0.033 0.120 0.111 2.968 0.050
C9 1.347 0.361 -1.043 -0.015 -0.029 0.022 -0.205 0.751 -2.072 0.032
C10 2.421 -0.437 -0.779 0.012 0.027 -0.036 -0.113 -0.303 3.308 0.064
C11 2.797 -0.612 0.576 -0.007 -0.033 -0.007 -0.863 1.654 1.046 0.028
Cl12 4.112 -1.632 0.989 0.008 0.014 -0.006 0.309 -0.360 -0.066 0.001
C13 2.194 0.138 1.650 0.018 -0.013 0.067 -2.946 0.904 -6.806 0.260
C14 1.079 1.020 1.251 -0.054 0.017 0.010 3.409 -2.915 -1.583 0.125
H15 -1.482 -2.903 0.551 0.010 0.011 -0.041 0.120 0.104 0.215 0.003
H16 -0.249 -2.110 -0.442 0.028 -0.010 -0.002 -0.041 0.221 0.083 0.002
H17 -0.814 -1.323 1.079 0.035 -0.005 0.016 0.181 0.346 0.477 -0.006
H18 -1.865 0.898 0.786 0.003 0.018 -0.015 -0.072 -0.165 -0.022 0.001
H19 -2.650 1.873 -0.421 -0.008 -0.004 0.013 -0.341 0.375 -0.297 0.001
H20 -0.502 2.864 0.216 -0.009 -0.019 0.006 0.119 0.512 0.507 0.004
H21 -0.471 2.340 -1.429 -0.056 0.011 0.030 0.316 0.184 -0.364 0.013
H22 1.061 0.511 -2.084 0.020 0.037 0.011 -0.050 -0.233 0.143 0.004
H23 2.912 -1.033 -1.469 -0.002 0.004 0.037 0.749 -0.749 -1.492 0.030
H24 2.481 0.049 2.596 -0.023 -0.006 -0.012 1.211 -0.376 3.689 0.035
H25 0.677 1.593 2.001 0.033 0.014 -0.017 -1.201 1.328 1.462 0.023

Sum of the work: 0.752 eV. Energy above the relaxed shape: 0.747 eV